Calculated conformers (isolated molecules, atoms numbered as in the SMILES, hydrogens last, from a machine-learned potential, ±0.4 kJ/mol):

C[C@](COCCF)(CS(C)(=O)=O)[C@@H]1CCOC1:

| conformer | shape | relative energy (kJ/mol) |
| --- | --- | --- |
| 1 | C1-C2-C3-O4 -64°; C2-C3-O4-C5 -177°; C3-O4-C5-C6 174°; O4-C5-C6-F7 -69°; C1-C2-C8-S9 -77° | 0.00 |
| 2 | C1-C2-C3-O4 69°; C2-C3-O4-C5 179°; C3-O4-C5-C6 -171°; O4-C5-C6-F7 70°; C1-C2-C8-S9 78° | 0.38 |
| 3 | C1-C2-C3-O4 -162°; C2-C3-O4-C5 -179°; C3-O4-C5-C6 -62°; O4-C5-C6-F7 86°; C1-C2-C8-S9 52° | 9.28 |
| 4 | C1-C2-C3-O4 -66°; C2-C3-O4-C5 175°; C3-O4-C5-C6 -178°; O4-C5-C6-F7 70°; C1-C2-C8-S9 -75° | 11.11 |

C[C@H](COCOc1nccnc1C(C)(C)COC(F)(F)F)N(C)C:

| conformer | shape | relative energy (kJ/mol) |
| --- | --- | --- |
| 1 | C1-C2-C3-O4 63°; C2-C3-O4-C5 -162°; C3-O4-C5-O6 77°; O4-C5-O6-C7 -179°; C5-O6-C7-N8 -1° | 0.00 |
| 2 | C1-C2-C3-O4 72°; C2-C3-O4-C5 -162°; C3-O4-C5-O6 -63°; O4-C5-O6-C7 -75°; C5-O6-C7-N8 -5° | 3.56 |
| 3 | C1-C2-C3-O4 -56°; C2-C3-O4-C5 165°; C3-O4-C5-O6 -73°; O4-C5-O6-C7 -169°; C5-O6-C7-N8 -6° | 6.69 |
| 4 | C1-C2-C3-O4 61°; C2-C3-O4-C5 77°; C3-O4-C5-O6 -91°; O4-C5-O6-C7 -174°; C5-O6-C7-N8 -11° | 7.83 |
| 5 | C1-C2-C3-O4 52°; C2-C3-O4-C5 65°; C3-O4-C5-O6 57°; O4-C5-O6-C7 74°; C5-O6-C7-N8 10° | 14.13 |

C[C@](COCc1nn[nH]n1)(CS(N)(=O)=O)N1Cc2ccccc21:

| conformer | shape | relative energy (kJ/mol) |
| --- | --- | --- |
| 1 | C1-C2-C3-O4 -52°; C2-C3-O4-C5 -152°; C3-O4-C5-C6 71°; O4-C5-C6-N7 58°; C1-C2-C11-S12 -169° | 0.00 |
| 2 | C1-C2-C3-O4 -164°; C2-C3-O4-C5 144°; C3-O4-C5-C6 -158°; O4-C5-C6-N7 -113°; C1-C2-C11-S12 55° | 6.28 |
| 3 | C1-C2-C3-O4 58°; C2-C3-O4-C5 137°; C3-O4-C5-C6 -175°; O4-C5-C6-N7 64°; C1-C2-C11-S12 -72° | 9.02 |
| 4 | C1-C2-C3-O4 59°; C2-C3-O4-C5 155°; C3-O4-C5-C6 180°; O4-C5-C6-N7 -107°; C1-C2-C11-S12 -72° | 11.31 |

C[C@H](CO[Si](C)(C)C)[C@]1(CCO)CCN[C@H]2C[C@H]21:

| conformer | shape | relative energy (kJ/mol) |
| --- | --- | --- |
| 1 | C1-C2-C3-O4 -67°; C2-C3-O4-Si5 169°; C3-O4-Si5-C6 -67°; C1-C2-C9-C10 175°; C2-C9-C10-C11 61° | 0.00 |
| 2 | C1-C2-C3-O4 176°; C2-C3-O4-Si5 166°; C3-O4-Si5-C6 55°; C1-C2-C9-C10 89°; C2-C9-C10-C11 -73° | 1.12 |
| 3 | C1-C2-C3-O4 58°; C2-C3-O4-Si5 152°; C3-O4-Si5-C6 175°; C1-C2-C9-C10 -178°; C2-C9-C10-C11 57° | 1.28 |
| 4 | C1-C2-C3-O4 170°; C2-C3-O4-Si5 166°; C3-O4-Si5-C6 57°; C1-C2-C9-C10 -166°; C2-C9-C10-C11 43° | 4.82 |
| 5 | C1-C2-C3-O4 70°; C2-C3-O4-Si5 166°; C3-O4-Si5-C6 53°; C1-C2-C9-C10 -46°; C2-C9-C10-C11 -54° | 6.84 |

C[C@H](CO[Si](C)(C)C)[C@]1(CCO)CCN[C@@H]2C[C@@H]21:

| conformer | shape | relative energy (kJ/mol) |
| --- | --- | --- |
| 1 | C1-C2-C3-O4 54°; C2-C3-O4-Si5 163°; C3-O4-Si5-C6 52°; C1-C2-C9-C10 51°; C2-C9-C10-C11 166°; hydrogen bond O12-H···N15 1.95 Å | 0.00 |
| 2 | C1-C2-C3-O4 153°; C2-C3-O4-Si5 169°; C3-O4-Si5-C6 -58°; C1-C2-C9-C10 177°; C2-C9-C10-C11 71°; hydrogen bond O12-H···O4 1.90 Å | 10.74 |
| 3 | C1-C2-C3-O4 69°; C2-C3-O4-Si5 -149°; C3-O4-Si5-C6 -172°; C1-C2-C9-C10 -173°; C2-C9-C10-C11 43° | 11.36 |
| 4 | C1-C2-C3-O4 179°; C2-C3-O4-Si5 165°; C3-O4-Si5-C6 56°; C1-C2-C9-C10 -156°; C2-C9-C10-C11 -160°; hydrogen bond O12-H···N15 1.85 Å | 14.22 |
| 5 | C1-C2-C3-O4 178°; C2-C3-O4-Si5 -103°; C3-O4-Si5-C6 166°; C1-C2-C9-C10 85°; C2-C9-C10-C11 -64° | 14.72 |

C[C@H](COc1c[nH]nn1)O[C@H]1[C@H](NN)NC[C@H]1C(=O)B(O)O:

| conformer | shape | relative energy (kJ/mol) |
| --- | --- | --- |
| 1 | C1-C2-C3-O4 -59°; C2-C3-O4-C5 -159°; C3-O4-C5-C6 -154°; C1-C2-O10-C11 -101°; C2-O10-C11-C12 118°; hydrogen bond O21-H···N9 1.98 Å | 0.00 |
| 2 | C1-C2-C3-O4 -54°; C2-C3-O4-C5 -175°; C3-O4-C5-C6 176°; C1-C2-O10-C11 -155°; C2-O10-C11-C12 113°; hydrogen bond N14-H···N15 2.25 Å; hydrogen bond O21-H···O19 2.17 Å | 1.90 |
| 3 | C1-C2-C3-O4 -66°; C2-C3-O4-C5 -176°; C3-O4-C5-C6 176°; C1-C2-O10-C11 -164°; C2-O10-C11-C12 81°; hydrogen bond O21-H···O10 2.20 Å; hydrogen bond O22-H···O19 2.26 Å | 4.88 |
| 4 | C1-C2-C3-O4 178°; C2-C3-O4-C5 169°; C3-O4-C5-C6 14°; C1-C2-O10-C11 72°; C2-O10-C11-C12 100°; hydrogen bond O22-H···O10 1.84 Å | 8.91 |
| 5 | C1-C2-C3-O4 74°; C2-C3-O4-C5 77°; C3-O4-C5-C6 -165°; C1-C2-O10-C11 -152°; C2-O10-C11-C12 77° | 17.25 |